**Conformers, calculated (gas phase, atoms numbered as in the SMILES, hydrogens last, ±0.1 kcal/mol)**

C#C/C=C\C(=O)CCO

conformer,shape,ΔE (kcal/mol)
1,C3-C4-C5-O6 -178°; C4-C5-C7-C8 176°; C5-C7-C8-O9 64°; C7-C8-O9-H17 -67°; hydrogen bond O9-H···O6 2.16 Å,0.00
2,C3-C4-C5-O6 -2°; C4-C5-C7-C8 177°; C5-C7-C8-O9 63°; C7-C8-O9-H17 -66°; hydrogen bond O9-H···O6 2.15 Å,1.33
3,C3-C4-C5-O6 -154°; C4-C5-C7-C8 -117°; C5-C7-C8-O9 -67°; C7-C8-O9-H17 42°; hydrogen bond O9-H···O6 2.08 Å,2.34
4,C3-C4-C5-O6 180°; C4-C5-C7-C8 -180°; C5-C7-C8-O9 180°; C7-C8-O9-H17 -179°,2.49

C/N=C(\CCF)c1ccc(F)cc1

conformer,shape,ΔE (kcal/mol)
1,N2-C3-C4-C5 94°; C3-C4-C5-F6 179°; N2-C3-C7-C8 -177°,0.00
2,N2-C3-C4-C5 104°; C3-C4-C5-F6 -64°; N2-C3-C7-C8 167°,0.19
3,N2-C3-C4-C5 98°; C3-C4-C5-F6 -66°; N2-C3-C7-C8 -2°,0.50
4,N2-C3-C4-C5 -84°; C3-C4-C5-F6 -68°; N2-C3-C7-C8 -16°,0.89

NCc1nc(CN[C@H]2C[C@]([N+](=O)[O-])(C(F)(F)F)[C@H]2[N+](=O)[O-])ns1

conformer,shape,ΔE (kcal/mol)
1,H24-N1-C2-C3 -61°; N1-C2-C3-N4 24°; N4-C5-C6-N7 -73°; C5-C6-N7-C8 60°; C6-N7-C8-C9 166°; hydrogen bond N7-H···O21 2.30 Å,0.00
2,H24-N1-C2-C3 62°; N1-C2-C3-N4 54°; N4-C5-C6-N7 -61°; C5-C6-N7-C8 -58°; C6-N7-C8-C9 81°,1.97
3,H24-N1-C2-C3 52°; N1-C2-C3-N4 -34°; N4-C5-C6-N7 -82°; C5-C6-N7-C8 -73°; C6-N7-C8-C9 -179°,3.28
4,H24-N1-C2-C3 53°; N1-C2-C3-N4 -50°; N4-C5-C6-N7 -72°; C5-C6-N7-C8 75°; C6-N7-C8-C9 153°,4.18
5,H24-N1-C2-C3 54°; N1-C2-C3-N4 -52°; N4-C5-C6-N7 89°; C5-C6-N7-C8 -172°; C6-N7-C8-C9 -180°,4.49